Proton affinities of O=C1CC(O)C(=O)N1, computed (isolated molecules, 298.15 K, ±0.5 kcal/mol)

| ion formed | atom | proton affinity (kcal/mol) |
| --- | --- | --- |
| O=C1CC(O)C(=[OH+])N1 | O | 194.5 |
| O=C1NC(=[OH+])CC1O | O | 192.7 |
| O=C1CC([OH2+])C(=O)N1 | O | 176.9 |